## Reaction energies, computed (gas phase, 298.15 K, from a machine-learned potential, ±0.7 kcal/mol)

reaction,type,reaction enthalpy (kcal/mol),Gibbs energy of reaction (kcal/mol)
FC(F)(F)OC=CCBr + C (methane) = CBr (bromomethane) + CC=COC(F)(F)F,exchange of groups with methane,2.3,0.5
FC(F)(F)c1ccc(C=CCBr)cc1 + O (water) = OC(CBr)Cc1ccc(C(F)(F)F)cc1,addition of water to the C=C bond,-10.3,1.8